Bond dissociation enthalpy by substituent, calculated (isolated molecules, 298.15 K, machine-learned potential, ±2 kJ/mol):

| substituent | molecule | product | bond dissociation enthalpy (kJ/mol) |
| --- | --- | --- | --- |
| methylthio | CSCCCCC=[N+]=[N-] | CSC[CH]CCC=[N+]=[N-] + [H] | 409 |
| bromo | [N-]=[N+]=CCCCCBr | [N-]=[N+]=CCC[CH]CBr + [H] | 403 |
| chloro | [N-]=[N+]=CCCCCCl | [N-]=[N+]=CCC[CH]CCl + [H] | 411 |
| H | CCCCC=[N+]=[N-] | C[CH]CCC=[N+]=[N-] + [H] | 413 |
| acetoxy | CC(=O)OCCCCC=[N+]=[N-] | CC(=O)OC[CH]CCC=[N+]=[N-] + [H] | 415 |

| substituent | molecule | product | bond dissociation enthalpy (kJ/mol) |
| --- | --- | --- | --- |
| mercapto | CC(=O)N1CCC(S)CC1=O | CC(=O)N1CC[C](S)CC1=O + [H] | 385 |
| dimethylamino | CC(=O)N1CCC(N(C)C)CC1=O | CC(=O)N1CC[C](N(C)C)CC1=O + [H] | 381 |
| chloro | CC(=O)N1CCC(Cl)CC1=O | CC(=O)N1CC[C](Cl)CC1=O + [H] | 401 |
| methoxy | COC1CCN(C(C)=O)C(=O)C1 | CO[C]1CCN(C(C)=O)C(=O)C1 + [H] | 397 |
| hydroxy | CC(=O)N1CCC(O)CC1=O | CC(=O)N1CC[C](O)CC1=O + [H] | 396 |

| substituent | molecule | product | bond dissociation enthalpy (kJ/mol) |
| --- | --- | --- | --- |
| dimethylamino | CCC(C)(C)N(C)C | [CH2]C(C)(CC)N(C)C + [H] | 424 |
| 2-hydroxyethyl | CCC(C)(C)CCO | [CH2]C(C)(CC)CCO + [H] | 426 |
| dihydroxyboryl | CCC(C)(C)B(O)O | [CH2]C(C)(CC)B(O)O + [H] | 418 |
| cyano | CCC(C)(C)C#N | [CH2]C(C)(C#N)CC + [H] | 431 |
| trifluoromethoxy | CCC(C)(C)OC(F)(F)F | [CH2]C(C)(CC)OC(F)(F)F + [H] | 431 |